Calculated positions (Å), a relaxed molecule. Atoms in the order of the SMILES, hydrogens last

# C=C[C@H](CCl)O/C=C/N

C1: at (2.177, 1.204, -0.852)
C2: at (1.336, 1.209, 0.180)
C3: at (-0.145, 1.052, 0.041)
C4: at (-0.916, 2.224, 0.621)
Cl5: at (-0.581, 3.717, -0.286)
O6: at (-0.618, -0.066, 0.795)
C7: at (-0.241, -1.284, 0.269)
C8: at (-1.153, -2.235, 0.068)
N9: at (-0.892, -3.499, -0.481)
H10: at (1.812, 1.091, -1.865)
H11: at (3.241, 1.327, -0.715)
H12: at (1.705, 1.323, 1.194)
H13: at (-0.410, 0.926, -1.012)
H14: at (-1.982, 2.031, 0.560)
H15: at (-0.634, 2.392, 1.657)
H16: at (0.815, -1.415, 0.062)
H17: at (-2.191, -2.027, 0.287)
H18: at (-1.410, -4.236, -0.029)
H19: at (0.089, -3.733, -0.494)

C3 [C@H]: H13, C4, O6 anticlockwise seen from C2
C7=C8 E: O6 and N9 on opposite sides